**Bonds broken and formed (computed, gas phase, 298.15 K, bond dissociation enthalpies in kcal/mol, ±0.5 kcal/mol)**

CSCC(C=O)C1CO1 + hydrogen, [H][H] → methanethiol, CS + CC(C=O)C1CO1: ΔH -11.1 kcal/mol
  broken: S-C in CSCC(C=O)C1CO1 73.0, H-H in hydrogen, [H][H] 104.1
  formed: S-H in methanethiol, CS 86.1, C-H in CC(C=O)C1CO1 102.1

NCC1CCN(Cl)C1 + ammonia, N → hydrazine, NN + CC1CCN(Cl)C1: ΔH 26.3 kcal/mol
  broken: N-C in NCC1CCN(Cl)C1 86.2, N-H in ammonia, N 107.2
  formed: N-N in hydrazine, NN 65.4, C-H in CC1CCN(Cl)C1 101.7

CC(C)c1c[nH]cn1 + hydrogen bromide, Br → CC(C)c1c[nH]c(Br)n1 + hydrogen, [H][H]: ΔH 15.6 kcal/mol
  broken: C-H in CC(C)c1c[nH]cn1 116.3, Br-H in hydrogen bromide, Br 87.2
  formed: C-Br in CC(C)c1c[nH]c(Br)n1 83.8, H-H in hydrogen, [H][H] 104.1

CC(C)(O)CF + hydrogen sulfide, S → CC(C)(O)CS + hydrogen fluoride, F: ΔH -8.1 kcal/mol
  broken: C-F in CC(C)(O)CF 114.5, S-H in hydrogen sulfide, S 90.9
  formed: C-S in CC(C)(O)CS 77.2, F-H in hydrogen fluoride, F 136.3